Relaxed molecules: calculated positions (bohr); atoms in no particular order

atom x y z
H1 0.746 1.634 -3.586
C2 -0.108 0.276 -2.285
O3 -1.766 -4.093 0.073
C4 0.495 -3.774 0.045
H5 2.696 -4.102 3.345
H6 -1.782 -0.478 -3.222
C7 1.732 -1.810 -1.621
C8 -3.152 3.495 -0.302
C9 2.213 -5.325 1.752
H10 2.409 -2.775 -3.316
H11 -4.820 2.272 -0.400
H12 -3.816 8.624 -0.497
H13 8.072 -7.466 -1.513
C14 6.405 -6.856 -0.578
C15 -0.945 1.708 0.044
H16 3.393 -1.064 -0.660
H17 -3.347 4.640 3.686
O18 0.071 1.394 2.071
H19 1.129 -6.917 2.475
C20 4.521 -6.172 0.504
C21 -3.752 7.843 1.393
H22 -3.011 4.424 -2.138
H23 -3.962 9.142 2.952
C24 -3.429 5.378 1.781

SMILES: C#CCC(=O)CCC(=O)CC=C


atom x y z
H1 0.541 -1.180 -6.407
C2 -2.433 -6.229 0.687
H3 -1.610 1.551 -9.384
H4 -0.167 5.391 0.165
C5 0.458 -2.414 5.909
H6 0.490 -3.830 7.375
H7 5.210 3.057 4.500
O8 -1.278 -7.286 4.930
H9 -0.579 2.773 3.865
H10 -2.284 5.956 -3.904
C11 2.643 1.290 1.715
N12 -0.549 -3.264 3.635
C13 -2.408 2.763 -7.927
H14 2.693 -1.755 -2.326
C15 1.415 1.757 -0.759
C16 -1.371 -5.699 3.278
H17 2.050 0.485 8.051
H18 -1.916 -4.796 -0.698
H19 3.791 -0.402 1.775
C20 -1.048 2.421 -5.458
C21 1.311 -0.052 6.225
C22 1.584 -0.067 -2.656
H23 -0.653 -2.044 2.179
C24 1.223 1.836 4.155
C25 -0.002 3.928 -1.255
H26 -4.485 -6.310 0.824
C27 0.371 0.261 -4.967
H28 -4.406 2.288 -7.739
H29 3.189 5.301 2.833
H30 -2.292 4.712 -8.574
H31 -1.765 -8.068 0.070
C32 3.487 3.378 3.451
C33 -1.205 4.250 -3.563

SMILES: CC(=O)N/C=C\[C@H]1C[C@@H]1c1ccc(C)cc1